Effects of one substituent, computed (isolated molecules, 298.15 K, ±0.02 eV)

Bond dissociation enthalpy

| substituent | molecule | product | bond dissociation enthalpy (eV) |
| --- | --- | --- | --- |
| H | CC(=S)OCC(=O)O | CC([O])=S + [CH2]C(=O)O | 2.487 |
| ethyl | CCCC(=S)OCC(=O)O | CCCC([O])=S + [CH2]C(=O)O | 2.500 |
| 4-(trifluoromethyl)phenyl | O=C(O)COC(=S)Cc1ccc(C(F)(F)F)cc1 | [CH2]C(=O)O + [O]C(=S)Cc1ccc(C(F)(F)F)cc1 | 2.509 |
| tert-butyl | CC(C)(C)CC(=S)OCC(=O)O | CC(C)(C)CC([O])=S + [CH2]C(=O)O | 2.514 |
| mercapto | O=C(O)COC(=S)CS | [CH2]C(=O)O + [O]C(=S)CS | 2.531 |
| dimethylphosphino | CP(C)CC(=S)OCC(=O)O | CP(C)CC([O])=S + [CH2]C(=O)O | 2.543 |
| methoxymethyl | COCCC(=S)OCC(=O)O | COCCC([O])=S + [CH2]C(=O)O | 2.579 |

| substituent | molecule | product | bond dissociation enthalpy (eV) |
| --- | --- | --- | --- |
| dimethylamino | CC(C)COCN(C)C | CC(C)[CH]OCN(C)C + [H] | 4.125 |
| cyclopropyl | CC(C)COCC1CC1 | CC(C)[CH]OCC1CC1 + [H] | 4.141 |
| phenyl | CC(C)COCc1ccccc1 | CC(C)[CH]OCc1ccccc1 + [H] | 4.152 |
| propargyl | C#CCCOCC(C)C | C#CCCO[CH]C(C)C + [H] | 4.158 |
| ethynyl | C#CCOCC(C)C | C#CCO[CH]C(C)C + [H] | 4.166 |
| 4-nitrophenyl | CC(C)COCc1ccc([N+](=O)[O-])cc1 | CC(C)[CH]OCc1ccc([N+](=O)[O-])cc1 + [H] | 4.167 |
| acetamido | CC(=O)NCOCC(C)C | CC(=O)NCO[CH]C(C)C + [H] | 4.171 |
| methoxycarbonyl | COC(=O)COCC(C)C | COC(=O)CO[CH]C(C)C + [H] | 4.172 |
| 2-hydroxyethyl | CC(C)COCCCO | CC(C)[CH]OCCCO + [H] | 4.173 |
| carbamoyl | CC(C)COCC(N)=O | CC(C)[CH]OCC(N)=O + [H] | 4.174 |
| acetoxy | CC(=O)OCOCC(C)C | CC(=O)OCO[CH]C(C)C + [H] | 4.195 |
| chloro | CC(C)COCCl | CC(C)[CH]OCCl + [H] | 4.213 |

Proton affinity

| substituent | molecule | product | proton affinity (eV) |
| --- | --- | --- | --- |
| chloro | O=C(O)CC(=O)Cl | O=C(Cl)CC(O)=[OH+] | 8.293 |
| trifluoromethoxy | O=C(O)CC(=O)OC(F)(F)F | O=C(CC(O)=[OH+])OC(F)(F)F | 8.338 |
| cyanomethyl | N#CCC(=O)CC(=O)O | N#CCC(=O)CC(O)=[OH+] | 8.373 |
| H | O=CCC(=O)O | O=CCC(O)=[OH+] | 8.520 |
| mercapto | O=C(O)CC(=O)S | O=C(S)CC(O)=[OH+] | 8.723 |
| propargyl | C#CCC(=O)CC(=O)O | C#CCC(=O)CC(O)=[OH+] | 8.739 |
| hydroxymethyl | O=C(O)CC(=O)CO | O=C(CO)CC(O)=[OH+] | 8.747 |